## Conformers of N#Cc1c(NC(N)=O)ccc(C(F)(F)F)c1F, computed (gas phase, atoms numbered as in the SMILES, hydrogens last, from a machine-learned potential, ±0.004 eV)

| conformer | shape | relative energy (eV) |
| --- | --- | --- |
| 1 | C3-C4-N5-C6 -177°; C4-N5-C6-N7 179°; N5-C6-N7-H19 25°; C10-C11-C12-F13 -119° | 0.000 |
| 2 | C3-C4-N5-C6 -157°; C4-N5-C6-N7 10°; N5-C6-N7-H19 168°; C10-C11-C12-F13 -120° | 0.164 |
| 3 | C3-C4-N5-C6 -59°; C4-N5-C6-N7 -177°; N5-C6-N7-H19 -171°; C10-C11-C12-F13 119° | 0.223 |
| 4 | C3-C4-N5-C6 -77°; C4-N5-C6-N7 35°; N5-C6-N7-H19 37°; C10-C11-C12-F13 121° | 0.279 |